Electron affinities of radicals, calculated (isolated molecules, 298.15 K, machine-learned potential, ±1.9 kJ/mol):

radical: anion, electron affinity (kJ/mol)
- C=CC([O])C(F)F: C=CC([O-])C(F)F, 258
- [C]#Cn1nncc1Cl: [C-]#Cn1nncc1Cl, 368